Tautomers, computed (isolated molecules, 298.15 K, ±2 kJ/mol)

tautomer A: tautomer B; ΔH (A to B) (kJ/mol); ΔG (A to B) (kJ/mol)
- COCN(C)C(=O)CNC(C)=O: C=C(O)NC=C(O)N(C)COC; 202.6; 208.2
- COCN(C)C(=O)CNC(C)=O: COCN(C)C(O)=CNC(C)=O; 86.5; 91.9
- COCN(C)C(=O)CNC(C)=O: COCN(C)C(=O)CN=C(C)O; 52.9; 57.6
- COCN(C)C(=O)CNC(C)=O: C=C(O)NCC(=O)N(C)COC; 112.2; 119.3
- COCN(C)C(=O)CO: COCN(C)C(O)C=O; 77.0; 80.4
- COCN(C)C(=O)CO: COCN(C)C(O)=CO; 102.5; 105.4
- COCN(C)C(=O)COC(F)(F)F: COCN(C)C(O)=COC(F)(F)F; 82.0; 82.6
- COCN(C)C(=O)CSC: COCN(C)C(O)=CSC; 79.5; 81.1
- COc1ccc(CC(=O)N(C)CC2CCC2)cc1: COc1ccc(C=C(O)N(C)CC2CCC2)cc1; 86.7; 88.1
- COc1ccc(CC(=O)N(C)CCF)cc1: COc1ccc(C=C(O)N(C)CCF)cc1; 85.8; 87.5